Computed enthalpies of isomers of C15H28N2O3 (isolated molecules, 298.15 K, ±1.3 kJ/mol):

isomer: ΔH relative to the lowest isomer listed (kJ/mol)
CN([C@@H]1CCCNCOC1)[C@@H]1CCC[C@@H]2COCO[C@H]21: 0
CN([C@@H]1CCCNCOC1)[C@@H]1CCC[C@H]2COCO[C@H]21: 12
CN([C@@H]1CCCNCOC1)[C@H]1CCC[C@@H]2COCO[C@@H]21: 29
CN([C@@H]1CCCNCOC1)[C@@H]1CCC[C@H]2COCO[C@@H]21: 38